# Calculated reaction enthalpies from bond strengths (gas phase, 298.15 K, bond dissociation enthalpies in kcal/mol, machine-learned potential, ±0.6 kcal/mol)

C#CCN(C)C(=O)COC + chlorine (ClCl) -> C#CCN(CCl)C(=O)COC + hydrogen chloride (Cl)
Broken: C-H in C#CCN(C)C(=O)COC 94.0, Cl-Cl in chlorine (ClCl) 57.8
Formed: C-Cl in C#CCN(CCl)C(=O)COC 79.8, H-Cl in hydrogen chloride (Cl) 103.0
ΔH = 151.8 - 182.8 = -31.0 kcal/mol

C#CCN(C)C(=O)COC(C)=O + methane (C) -> C#CCN(C)C(=O)CC + acetic acid (CC(=O)O)
Broken: C-O in C#CCN(C)C(=O)COC(C)=O 83.8, C-H in methane (C) 104.7
Formed: C-C in C#CCN(C)C(=O)CC 87.0, O-H in acetic acid (CC(=O)O) 109.3
ΔH = 188.5 - 196.3 = -7.8 kcal/mol

C#CCN(C)C(=O)C[N+](=O)[O-] + chloromethane (CCl) -> nitromethane (C[N+](=O)[O-]) + C#CCN(C)C(=O)CCl
Broken: N-C in C#CCN(C)C(=O)C[N+](=O)[O-] 54.1, C-Cl in chloromethane (CCl) 83.6
Formed: N-C in nitromethane (C[N+](=O)[O-]) 60.5, C-Cl in C#CCN(C)C(=O)CCl 78.5
ΔH = 137.7 - 139.0 = -1.3 kcal/mol